Bond dissociation enthalpy by substituent (computed, gas phase, 298.15 K, from a machine-learned potential, ±0.5 kcal/mol)

| substituent | molecule | product | bond dissociation enthalpy (kcal/mol) |
| --- | --- | --- | --- |
| tert-butyl | COc1cnccc1C(C)(C)C | COc1cnc[c]c1C(C)(C)C + [H] | 111.1 |
| dimethylamino | COc1cnccc1N(C)C | COc1cnc[c]c1N(C)C + [H] | 112.1 |
| methylthio | COc1cnccc1SC | COc1cnc[c]c1SC + [H] | 112.1 |
| H | COc1cccnc1 | COc1c[c]cnc1 + [H] | 112.6 |
| methoxycarbonyl | COC(=O)c1ccncc1OC | COC(=O)c1[c]cncc1OC + [H] | 113.8 |
| bromo | COc1cnccc1Br | COc1cnc[c]c1Br + [H] | 113.9 |
| acetamido | COc1cnccc1NC(C)=O | COc1cnc[c]c1NC(C)=O + [H] | 113.9 |
| cyano | COc1cnccc1C#N | COc1cnc[c]c1C#N + [H] | 114.6 |
| formyl | COc1cnccc1C=O | COc1cnc[c]c1C=O + [H] | 115.0 |
| hydroxy | COc1cnccc1O | COc1cnc[c]c1O + [H] | 115.0 |
| methylsulfonyl | COc1cnccc1S(C)(=O)=O | COc1cnc[c]c1S(C)(=O)=O + [H] | 115.3 |
| carboxy | COc1cnccc1C(=O)O | COc1cnc[c]c1C(=O)O + [H] | 115.6 |